Bond lengths and angles of O=P(O)(O)O/C=C\Oc1ccccc1 (calculated, gas phase, atoms numbered as in the SMILES, hydrogens last)

bond: length (Å)
- O1=P2: 1.455
- P2-O3: 1.570
- P2-O4: 1.567
- P2-O5: 1.601
- O5-C6: 1.374
- C6=C7: 1.329
- C7-O8: 1.374
- O8-C9: 1.394
- C9:C10: 1.386
- C10:C11: 1.391
- C11:C12: 1.391
- C12:C13: 1.391
- C13:C14: 1.391
- C14:C9: 1.387

angle: value (degrees)
- O1-P2-O3: 116.5
- O1-P2-O4: 118.5
- O1-P2-O5: 113.2
- O3-P2-O4: 99.4
- O3-P2-O5: 101.7
- O4-P2-O5: 105.3
- P2-O5-C6: 122.0
- O5-C6-C7: 125.3
- C6-C7-O8: 122.3
- C7-O8-C9: 114.9
- O8-C9-C10: 117.3
- O8-C9-C14: 120.6
- C10-C9-C14: 122.0
- C9-C10-C11: 118.8